Geometry (computed, gas phase, Å, at the energy minimum):

**C[Si](C)(C)CO/C=C\Br, C6H13BrOSi**

Rotational constants (GHz): 1.990, 0.352, 0.331

22
C[Si](C)(C)CO/C=C\Br
C -1.679 -0.648 -1.217
H -0.636 -0.420 2.654
H 2.556 4.053 -0.991
H -2.649 -1.125 -1.069
Si -0.557 -0.954 0.238
C 1.072 -0.044 -0.073
H -1.250 -1.038 -2.140
C 1.810 2.151 -0.468
H 1.595 -0.446 -0.948
C -0.158 -2.769 0.417
H 0.308 -3.167 -0.485
H 0.518 -2.949 1.253
C -1.305 -0.277 1.804
H -1.842 0.422 -1.348
H -1.497 0.792 1.703
C 1.701 3.408 -0.894
H 1.746 -0.132 0.786
H -2.250 -0.769 2.037
H 2.785 1.746 -0.220
Br 0.048 4.173 -1.341
H -1.068 -3.343 0.599
O 0.751 1.338 -0.298

**C[Si](C)(C)CO/C=C/C(N)=O, C7H15NO2Si**

Rotational constants (GHz): 2.183, 0.330, 0.316

26
C[Si](C)(C)CO/C=C/C(N)=O
C -1.097 -2.834 -0.156
H -0.924 -3.911 -0.152
H 1.024 -3.363 2.317
O -1.176 4.097 -2.220
C -0.520 1.532 -1.341
H 2.099 -3.359 -0.690
C -0.923 3.893 -1.045
C -0.576 2.568 -0.493
H -0.789 0.223 0.935
H -1.081 5.833 -0.465
H -0.028 -2.057 2.851
H 1.683 -1.747 2.543
H 2.769 -1.763 -0.355
H -1.366 -2.539 -1.170
C 1.875 -2.292 -0.687
O -0.228 0.256 -1.061
H -0.381 2.465 0.564
H -0.598 4.768 0.801
H -0.728 1.682 -2.391
H 0.923 0.535 0.641
C 0.810 -2.300 2.196
H -1.950 -2.630 0.491
Si 0.420 -1.913 0.412
C 0.064 -0.058 0.308
N -0.969 4.898 -0.120
H 1.667 -1.987 -1.713